Conformers of C=CC[C@H]1O[C@@H]1C(C)C, calculated (gas phase, atoms numbered as in the SMILES, hydrogens last, ±0.004 eV):

conformer: shape | relative energy (eV)
- 1: C1-C2-C3-C4 121°; C2-C3-C4-O5 75°; O5-C6-C7-C8 73° | 0.000
- 2: C1-C2-C3-C4 -116°; C2-C3-C4-O5 -158°; O5-C6-C7-C8 -163° | 0.000
- 3: C1-C2-C3-C4 -122°; C2-C3-C4-O5 -42°; O5-C6-C7-C8 -163° | 0.009
- 4: C1-C2-C3-C4 6°; C2-C3-C4-O5 -164°; O5-C6-C7-C8 71° | 0.018
- 5: C1-C2-C3-C4 -11°; C2-C3-C4-O5 77°; O5-C6-C7-C8 74° | 0.021